Geometry (calculated, isolated molecules, Å, at the energy minimum)

25
C12H10O3
C 0.0906 0.0306 -2.6993
H -0.2996 2.8156 -0.8412
H -0.1476 2.0921 -3.2009
C 0.1799 -0.9289 -1.6673
C 0.1910 -1.5284 0.6973
H -1.2844 2.6708 3.3577
O -0.5682 2.6613 1.4086
O 0.4301 -3.8428 1.2722
H 0.1592 -0.3062 -3.7256
C -0.0791 1.3594 -2.4103
C 0.3437 -2.3023 -1.9811
C -0.1643 1.7703 -1.0702
C 0.4245 -3.2491 -1.0008
H 0.4021 -2.5903 -3.0223
H -0.9426 4.2460 2.5886
C 0.1050 -0.5270 -0.3031
C -0.0715 0.8679 -0.0287
O 0.1658 0.7820 2.3666
C 0.3439 -2.8462 0.3486
C -0.6003 3.2263 2.7219
H 0.1465 -1.2435 1.7368
H 0.3913 3.2079 3.1666
C -0.1353 1.3879 1.3642
H 0.3702 -3.4556 2.1491
H 0.5492 -4.2978 -1.2271
SMILES: COC(=O)c1cccc2ccc(O)cc12